Conformers, computed (gas phase, atoms numbered as in the SMILES, hydrogens last, machine-learned potential, ±0.4 kJ/mol)

C=C/C=C(/C(=O)[Si](C)(C)C)[S@](C)=O:

conformer: shape, relative energy (kJ/mol)
1: C1-C2-C3-C4 -177°; C3-C4-C5-O6 -175°; C4-C5-Si7-C8 176°; C3-C4-S11-C12 108°, 0.00
2: C1-C2-C3-C4 178°; C3-C4-C5-O6 34°; C4-C5-Si7-C8 165°; C3-C4-S11-C12 -115°, 8.67
3: C1-C2-C3-C4 -176°; C3-C4-C5-O6 -25°; C4-C5-Si7-C8 -49°; C3-C4-S11-C12 93°, 11.36

C=C/C=C(\C(=O)[Si](C)(C)C)[S@](C)=O:

1: C1-C2-C3-C4 -179°; C3-C4-C5-O6 -43°; C4-C5-Si7-C8 -161°; C3-C4-S11-C12 111°, 0.00
2: C1-C2-C3-C4 180°; C3-C4-C5-O6 -146°; C4-C5-Si7-C8 -108°; C3-C4-S11-C12 103°, 0.10
3: C1-C2-C3-C4 179°; C3-C4-C5-O6 89°; C4-C5-Si7-C8 131°; C3-C4-S11-C12 -118°, 1.48
4: C1-C2-C3-C4 -179°; C3-C4-C5-O6 -109°; C4-C5-Si7-C8 -72°; C3-C4-S11-C12 107°, 4.19
5: C1-C2-C3-C4 35°; C3-C4-C5-O6 -135°; C4-C5-Si7-C8 116°; C3-C4-S11-C12 107°, 4.64

C=C/C=C(/C(=O)[Si](C)(C)C)c1ccccc1:

1: C1-C2-C3-C4 -177°; C3-C4-C5-O6 26°; C4-C5-Si7-C8 21°; C3-C4-C11-C12 55°, 0.00
2: C1-C2-C3-C4 178°; C3-C4-C5-O6 -173°; C4-C5-Si7-C8 -67°; C3-C4-C11-C12 124°, 1.15

C=C/C=C(/C(=O)c1ccc(C#N)cc1)C1CC1:

1: C1-C2-C3-C4 -179°; C3-C4-C5-O6 -149°; C4-C5-C7-C8 36°; C3-C4-C15-C16 -57°, 0.00
2: C1-C2-C3-C4 -178°; C3-C4-C5-O6 33°; C4-C5-C7-C8 32°; C3-C4-C15-C16 -66°, 1.98
3: C1-C2-C3-C4 178°; C3-C4-C5-O6 160°; C4-C5-C7-C8 -43°; C3-C4-C15-C16 -114°, 4.95

C=C/C=C(/C(=O)c1ccc(Cl)cc1)C(F)F:

1: C1-C2-C3-C4 -179°; C3-C4-C5-O6 -150°; C4-C5-C7-C8 -149°; C3-C4-C14-F15 -61°, 0.00
2: C1-C2-C3-C4 -180°; C3-C4-C5-O6 40°; C4-C5-C7-C8 -161°; C3-C4-C14-F15 80°, 11.23

C=C/C=C(/C(=O)c1ccc([N+](=O)[O-])cc1)[S@](C)=O:

1: C1-C2-C3-C4 178°; C3-C4-C5-O6 108°; C4-C5-C7-C8 159°; C9-C10-N11-O12 -179°; C3-C4-S16-C17 -123°, 0.00
2: C1-C2-C3-C4 180°; C3-C4-C5-O6 -36°; C4-C5-C7-C8 -34°; C9-C10-N11-O12 -3°; C3-C4-S16-C17 118°, 2.58